Calculated bond strengths (gas phase, 298.15 K, ±1.9 kJ/mol)

C1CC2COCOC2O1

bond,radicals formed,bond dissociation enthalpy (kJ/mol)
C-H,[CH]1CC2COCOC2O1 + [H],397.6
C-H,[CH]1OCOC2OCCC12 + [H],400.8
C-H,[CH]1OCC2CCOC2O1 + [H],402.2
C-H,C1CC2COCO[C]2O1 + [H],408.9
C-H,[CH]1COC2OCOCC12 + [H],415.1
C-H,C1C[C]2COCOC2O1 + [H],418.6

C1CC2COCSCC2C1

bond,radicals formed,bond dissociation enthalpy (kJ/mol)
C-H,[CH]1SCOCC2CCCC12 + [H],385.8
C-H,C1C[C]2CSCOCC2C1 + [H],387.1
C-H,[CH]1OCC2CCCC2CS1 + [H],388.1
C-H,C1C[C]2COCSCC2C1 + [H],389.2
C-H,[CH]1OCSCC2CCCC12 + [H],395.1
C-H,[CH]1CC2COCSCC2C1 + [H],406.9
C-H,[CH]1CCC2CSCOCC12 + [H],408.3
C-H,[CH]1CCC2COCSCC12 + [H],409.2

C1CC2CONC2N1

bond,radicals formed,bond dissociation enthalpy (kJ/mol)
N-H,C1CC2CO[N]C2N1 + [H],342.2
C-H,[CH]1CC2CONC2N1 + [H],387.8
C-H,[CH]1ONC2NCCC12 + [H],396.6
C-H,C1CC2CON[C]2N1 + [H],400.4
N-H,C1CC2CONC2[N]1 + [H],402.8
C-H,[CH]1CNC2NOCC12 + [H],415.2
C-H,C1C[C]2CONC2N1 + [H],432.1

C1CC2COSC2N1

bond,radicals formed,bond dissociation enthalpy (kJ/mol)
C-H,C1CC2COS[C]2N1 + [H],379.8
N-H,C1CC2COSC2[N]1 + [H],386.8
C-H,[CH]1CC2COSC2N1 + [H],387.1
C-H,[CH]1OSC2NCCC12 + [H],408.0
C-H,[CH]1CNC2SOCC12 + [H],409.2
C-H,C1C[C]2COSC2N1 + [H],421.0

C1CC2CSC2C1

bond,radicals formed,bond dissociation enthalpy (kJ/mol)
C-H,[CH]1SC2CCCC12 + [H],388.6
C-H,[CH]1CCC2CSC12 + [H],406.0
C-H,[CH]1CCC2SCC12 + [H],410.1
C-H,C1C[C]2SCC2C1 + [H],410.5
C-H,[CH]1CC2CSC2C1 + [H],417.1
C-H,C1C[C]2CSC2C1 + [H],419.1

C1CC2CSCC2N1

bond,radicals formed,bond dissociation enthalpy (kJ/mol)
C-H,[CH]1SCC2NCCC12 + [H],380.4
C-H,C1CC2CSC[C]2N1 + [H],380.9
C-H,[CH]1CC2CSCC2N1 + [H],382.9
C-H,[CH]1SCC2CCNC12 + [H],384.9
N-H,C1CC2CSCC2[N]1 + [H],389.5
C-H,C1C[C]2CSCC2N1 + [H],408.5
C-H,[CH]1CNC2CSCC12 + [H],409.3

C1CC2CSCCC2O1

bond,radicals formed,bond dissociation enthalpy (kJ/mol)
C-H,C1CC2CSCC[C]2O1 + [H],387.7
C-H,[CH]1SCCC2OCCC12 + [H],387.9
C-H,[CH]1CC2CSCCC2O1 + [H],391.2
C-H,[CH]1CC2OCCC2CS1 + [H],392.3
C-H,C1C[C]2CSCCC2O1 + [H],403.2
C-H,[CH]1COC2CCSCC12 + [H],412.3
C-H,[CH]1CSCC2CCOC12 + [H],414.8